## Calculated bond dissociation enthalpies of NC(=O)c1cc(C(F)(F)F)on1 (isolated molecules, 298.15 K, ±0.5 kcal/mol)

{"bond": "C-N", "radicals_formed": "[NH2] (amino radical) + O=[C]c1cc(C(F)(F)F)on1", "bond_dissociation_enthalpy_kcal_per_mol": 104.7}
{"bond": "C-C", "radicals_formed": "N[C]=O + FC(F)(F)c1c[c]no1", "bond_dissociation_enthalpy_kcal_per_mol": 106.5}
{"bond": "C-C", "radicals_formed": "NC(=O)c1c[c]on1 + F[C](F)F", "bond_dissociation_enthalpy_kcal_per_mol": 111.7}
{"bond": "N-H", "radicals_formed": "[NH]C(=O)c1cc(C(F)(F)F)on1 + [H] (hydrogen atom)", "bond_dissociation_enthalpy_kcal_per_mol": 116.8}
{"bond": "C-F", "radicals_formed": "NC(=O)c1cc([C](F)F)on1 + [F] (fluorine atom)", "bond_dissociation_enthalpy_kcal_per_mol": 117.8}
{"bond": "C-H", "radicals_formed": "NC(=O)c1[c]c(C(F)(F)F)on1 + [H] (hydrogen atom)", "bond_dissociation_enthalpy_kcal_per_mol": 124.4}